Geometry and vibrations of O/N=C\c1c(CN[C@@H]2CCC[C@@](O)(Br)C2)cnc2snc(Cl)c12, C14H16BrClN4O2S (computed, isolated molecules, Å, at the energy minimum)

Harmonic vibrations (cm^-1): 6, 24, 28, 44, 52, 69, 102, 116, 128, 135, 177, 215, 223, 250, 252, 273, 277, 289, 302, 329, 348, 381, 389, 408, 412, 425, 446, 453, 471, 488, 493, 498, 532, 558, 568, 581, 590, 615, 659, 724, 764, 795, 797, 810, 836, 866, 867, 887, 905, 914, 927, 943, 955, 964, 976, 992, 1036, 1078, 1089, 1096, 1133, 1142, 1150, 1169, 1190, 1211, 1235, 1261, 1273, 1286, 1292, 1302, 1312, 1326, 1329, 1350, 1368, 1370, 1373, 1379, 1388, 1399, 1412, 1426, 1464, 1474, 1484, 1492, 1496, 1504, 1505, 1516, 1585, 1606, 1698, 2985, 3024, 3028, 3034, 3048, 3051, 3076, 3080, 3096, 3097, 3112, 3160, 3178, 3518, 3807, 3828
Zero-point energy: 782.7 kJ/mol
Entropy at 298.15 K (vibrations below 60 cm^-1 counted as 60): 640.5 J/(mol K)
Rotational constants (GHz): 0.326, 0.116, 0.099

39
O/N=C\c1c(CN[C@@H]2CCC[C@@](O)(Br)C2)cnc2snc(Cl)c12
O 0.2233 -2.5469 -1.5149
N -0.2846 -3.4729 -0.5976
C -1.3568 -3.0430 -0.0560
C -1.9946 -1.7288 -0.3222
C -1.7889 -0.6716 0.5555
C -0.8772 -0.8067 1.7568
N 0.5526 -0.8144 1.4562
C 1.0204 0.3219 0.6667
C 2.4108 0.0226 0.1270
C 2.9582 1.2045 -0.6661
C 2.9955 2.4681 0.1830
C 1.6623 2.7758 0.8301
O 1.8426 3.8564 1.6758
Br 0.3607 3.3252 -0.6024
C 1.0669 1.5720 1.5399
C -2.3973 0.5693 0.2771
N -3.1671 0.8295 -0.7687
C -3.3528 -0.2016 -1.5933
S -4.3093 -0.1505 -3.0293
N -4.0353 -1.7444 -3.4132
C -3.2691 -2.3058 -2.5299
Cl -2.8736 -3.9667 -2.7055
C -2.8149 -1.4903 -1.4380
H 0.9618 -3.0242 -1.9020
H -1.7909 -3.7169 0.6720
H -1.0994 -1.7314 2.2901
H -1.0886 0.0089 2.4492
H 0.7717 -1.6638 0.9493
H 0.3620 0.5170 -0.1901
H 2.3628 -0.8664 -0.5051
H 3.0699 -0.2077 0.9690
H 2.3366 1.3753 -1.5468
H 3.9645 0.9839 -1.0218
H 3.6970 2.3361 1.0121
H 3.3212 3.3346 -0.3895
H 1.0060 4.0548 2.1069
H 0.0768 1.8362 1.9172
H 1.7083 1.3644 2.4014
H -2.2313 1.3975 0.9569